# Geometry and vibrations (computed, gas phase, Å, at the energy minimum)

## CC(C)CN(C)/C=C\c1ccc(Cl)cc1, C13H18ClN

33
C13H18ClN
H -2.0511 1.8763 -0.1174
C -0.3909 -1.6002 -0.3118
H -4.3719 1.6025 -0.9744
H 0.9873 -3.0079 0.2867
C -2.6230 0.9847 0.1592
H 3.3753 -2.6669 -0.6242
Cl 5.8725 1.2873 0.6268
H -4.3867 2.1146 0.7136
C 2.0455 0.1518 0.6799
H 0.8739 -0.0769 -1.9718
H -2.5876 0.1684 -1.8314
H -0.5510 0.8674 -2.4458
C 4.4908 -0.9296 -0.0732
C 3.3229 -1.6652 -0.2187
C -2.2582 0.5913 1.5831
C -2.2590 -0.1248 -0.8286
C 2.0744 -1.1386 0.1361
H 1.1038 0.5637 1.0157
H -1.2017 0.3416 1.6724
C -4.1067 1.3053 0.0405
H 5.4466 -1.3441 -0.3580
H -2.8333 -0.2840 1.8937
C 4.4211 0.3571 0.4445
H -1.1756 -2.3346 -0.1636
C 0.8683 -1.9645 0.0255
H -2.8041 -1.0323 -0.5557
N -0.8500 -0.4398 -0.8735
H -4.7068 0.4318 0.3035
H 3.1709 1.8940 1.2563
C 3.2047 0.9021 0.8300
H -2.4785 1.4001 2.2793
H 0.3707 1.3043 -0.9996
C 0.0073 0.4650 -1.5989

Harmonic vibrations (cm^-1): 24, 35, 38, 63, 80, 111, 168, 210, 218, 229, 244, 254, 279, 295, 324, 343, 398, 407, 422, 441, 454, 512, 547, 635, 643, 712, 731, 771, 801, 831, 842, 846, 903, 913, 931, 948, 964, 967, 979, 983, 1032, 1092, 1118, 1119, 1139, 1150, 1159, 1193, 1205, 1209, 1236, 1278, 1299, 1310, 1329, 1335, 1376, 1395, 1408, 1424, 1426, 1439, 1456, 1474, 1486, 1493, 1495, 1499, 1511, 1516, 1524, 1535, 1605, 1640, 1684, 3000, 3009, 3016, 3026, 3029, 3063, 3069, 3098, 3102, 3114, 3119, 3125, 3141, 3176, 3181, 3186, 3208, 3209
Zero-point energy: 741.4 kJ/mol
Entropy at 298.15 K (vibrations below 60 cm^-1 counted as 60): 532.3 J/(mol K)
Rotational constants (GHz): 1.196, 0.213, 0.196

## CN(C)/N=C/C=C\C=O, C6H10N2O

19
C6H10N2O
H 0.1823 0.5584 3.3373
O -0.1994 -0.7225 -3.1298
H -0.4270 -0.1181 -0.9732
C 1.4012 -1.2699 -0.6838
H -1.0924 1.9489 -0.0615
H -2.1875 0.5557 -0.0249
C -1.6403 1.2633 0.5954
C 0.3072 -0.4437 -0.2501
H 2.0889 -1.5617 0.1008
H 0.0842 2.1686 2.5985
N 0.2730 -0.1477 1.0158
H -2.3524 1.8278 1.1903
H -1.3698 1.4194 3.2906
C -0.4453 1.2225 2.7523
C 0.8113 -1.4016 -3.1183
N -0.7486 0.5671 1.4972
C 1.6376 -1.6970 -1.9464
H 2.5059 -2.3148 -2.1324
H 1.1710 -1.8546 -4.0579

Harmonic vibrations (cm^-1): 62, 96, 102, 153, 198, 210, 224, 283, 334, 377, 392, 473, 506, 588, 765, 831, 870, 930, 961, 1008, 1026, 1068, 1095, 1118, 1144, 1161, 1246, 1298, 1335, 1361, 1428, 1441, 1452, 1468, 1492, 1495, 1515, 1523, 1581, 1627, 1730, 2940, 2994, 3002, 3093, 3102, 3148, 3165, 3167, 3188, 3206
Zero-point energy: 412.6 kJ/mol
Entropy at 298.15 K (vibrations below 60 cm^-1 counted as 60): 410.8 J/(mol K)
Rotational constants (GHz): 3.895, 0.765, 0.647

## CN(C)/N=C\C=C\C=O, C6H10N2O

19
C6H10N2O
C -1.1447 -0.7993 2.2469
C -0.8023 -1.1224 -0.1620
C 0.1478 1.4670 -1.1671
H 0.5168 -0.0459 1.1890
H 2.3190 0.7445 -2.4804
H 0.8709 0.2170 -3.3767
C 1.5030 0.0254 -2.5028
C -0.4164 -0.5940 1.1373
H -2.0829 -1.3405 2.2303
C -0.6916 -0.2818 3.5425
H -1.6020 -1.8541 -0.1930
H 1.9166 -0.9755 -2.5787
H 0.2730 0.2565 3.5216
H -0.3961 1.5770 -0.2331
N -0.2612 -0.8521 -1.2950
N 0.7527 0.1385 -1.2584
H 0.9451 2.2065 -1.1946
H -0.5393 1.6507 -2.0017
O -1.3083 -0.4174 4.5760

Harmonic vibrations (cm^-1): 50, 80, 116, 157, 207, 221, 241, 258, 346, 366, 412, 443, 530, 572, 724, 824, 847, 939, 1004, 1011, 1032, 1049, 1112, 1119, 1168, 1186, 1234, 1256, 1273, 1305, 1367, 1414, 1438, 1467, 1489, 1500, 1504, 1519, 1620, 1670, 1745, 2932, 2991, 3000, 3101, 3107, 3145, 3153, 3158, 3175, 3180
Zero-point energy: 411.3 kJ/mol
Entropy at 298.15 K (vibrations below 60 cm^-1 counted as 60): 411.2 J/(mol K)
Rotational constants (GHz): 4.803, 0.619, 0.584